## Electron affinities of radicals, calculated (gas phase, 298.15 K, machine-learned potential, ±2 kJ/mol)

radical,anion,electron affinity (kJ/mol)
[CH2]S(=O)(=O)N1CC(c2ccccc2)CC1=O,[CH2-]S(=O)(=O)N1CC(c2ccccc2)CC1=O,258
CS(=O)(=O)N1CC(c2ccccc2)[CH]C1=O,CS(=O)(=O)N1CC(c2ccccc2)[CH-]C1=O,241
CC(C)c1ccc2ccc(C[O])cc2n1,CC(C)c1ccc2ccc(C[O-])cc2n1,221
[CH2]C(=O)CC(=O)N(C)CN(C)C,[CH2-]C(=O)CC(=O)N(C)CN(C)C,217
CC(=O)[CH]C(=O)N(C)CN(C)C,CC(=O)[CH-]C(=O)N(C)CN(C)C,254
[C]#CCC(O)CP(=O)(O)O,[C-]#CCC(O)CP(=O)(O)O,362
C#CCC(O)CP([O])(=O)O,C#CCC(O)CP(=O)([O-])O,449